Computed enthalpies of homolysis (isolated molecules, 298.15 K, some bonds left out, from a machine-learned potential, ±1.8 kJ/mol):

**CC(C)(C)C=CCl**

bond  radicals formed                           enthalpy of homolysis (kJ/mol)
C-C   [CH3] (methyl radical) + C[C](C)C=CCl     303
C-C   C[C](C)C (tert-butyl radical) + [CH]=CCl  414
C-Cl  [CH]=CC(C)(C)C + [Cl] (chlorine atom)     396
C-H   [CH2]C(C)(C)C=CCl + [H] (hydrogen atom)   429
C-H   CC(C)(C)[C]=CCl + [H] (hydrogen atom)     453
C-H   CC(C)(C)C=[C]Cl + [H] (hydrogen atom)     454

**OCn1cccc1**

bond  radicals formed                         enthalpy of homolysis (kJ/mol)
C-O   [OH] (hydroxyl radical) + [CH2]n1cccc1  377
C-N   [CH2]O + C1=C[N]C=C1                    334
O-H   [O]Cn1cccc1 + [H] (hydrogen atom)       445
C-H   O[CH]n1cccc1 + [H] (hydrogen atom)      395
C-H   OCn1[c]ccc1 + [H] (hydrogen atom)       501
C-H   OCn1c[c]cc1 + [H] (hydrogen atom)       499

**C=CC(NC=CCOC)c1ccc([N+](=O)[O-])cc1**

bond  radicals formed                                                 enthalpy of homolysis (kJ/mol)
C-C   [CH]=C (vinyl radical) + COCC=CN[CH]c1ccc([N+](=O)[O-])cc1      336
C-N   C=C[CH]c1ccc([N+](=O)[O-])cc1 + COCC=C[NH]                      209
C-N   C=CC([NH])c1ccc([N+](=O)[O-])cc1 + [CH]=CCOC                    426
C-C   [CH]=CNC(C=C)c1ccc([N+](=O)[O-])cc1 + [CH2]OC                   418
C-O   [CH2]C=CNC(C=C)c1ccc([N+](=O)[O-])cc1 + C[O] (methoxy radical)  290
C-O   C=CC(NC=CC[O])c1ccc([N+](=O)[O-])cc1 + [CH3] (methyl radical)   348
C-C   C=C[CH]NC=CCOC + O=[N+]([O-])c1cc[c]cc1                         334
C-H   [CH]=CC(NC=CCOC)c1ccc([N+](=O)[O-])cc1 + [H] (hydrogen atom)    466
C-H   C=[C]C(NC=CCOC)c1ccc([N+](=O)[O-])cc1 + [H] (hydrogen atom)     460
C-H   C=C[C](NC=CCOC)c1ccc([N+](=O)[O-])cc1 + [H] (hydrogen atom)     299
N-H   C=CC([N]C=CCOC)c1ccc([N+](=O)[O-])cc1 + [H] (hydrogen atom)     360
C-H   C=CC(N[C]=CCOC)c1ccc([N+](=O)[O-])cc1 + [H] (hydrogen atom)     451
C-H   C=CC(NC=[C]COC)c1ccc([N+](=O)[O-])cc1 + [H] (hydrogen atom)     462
C-H   C=CC(NC=C[CH]OC)c1ccc([N+](=O)[O-])cc1 + [H] (hydrogen atom)    334
C-H   [CH2]OCC=CNC(C=C)c1ccc([N+](=O)[O-])cc1 + [H] (hydrogen atom)   403
C-H   C=CC(NC=CCOC)c1[c]cc([N+](=O)[O-])cc1 + [H] (hydrogen atom)     475
C-H   C=CC(NC=CCOC)c1c[c]c([N+](=O)[O-])cc1 + [H] (hydrogen atom)     483